## Tautomeric equilibria, calculated (gas phase, 298.15 K, ±1.7 kJ/mol)

tautomer A	tautomer B	ΔH (A to B) (kJ/mol)	ΔG (A to B) (kJ/mol)
CSC(O)=CB(O)O	CSC(=O)CB(O)O	-83	-83
CSC(=O)C=C(O)O	CSC(=O)CC(=O)O	-25	-29
CSC(O)=CC(=O)O	CSC(=O)CC(=O)O	-18	-22
CSC(O)=CC(C)(C)C	CSC(=O)CC(C)(C)C	-88	-87
CSC(O)=CC1CCC1	CSC(=O)CC1CCC1	-81	-80
CSC(O)=CCC(=O)O	CSC(=O)CCC(=O)O	-74	-77
CSC(=O)CC=C(O)O	CSC(=O)CCC(=O)O	-90	-93
CSC(O)=CC=C(O)O	CSC(=O)CCC(=O)O	-159	-161
CSC(=O)CC=C(C)O	CSC(=O)CCC(C)=O	-36	-40
C=C(O)CCC(=O)SC	CSC(=O)CCC(C)=O	-48	-53
C=C(O)CC=C(O)SC	CSC(=O)CCC(C)=O	-131	-135
CSC(O)=CCC(C)=O	CSC(=O)CCC(C)=O	-73	-76